Enthalpies of isomers of C8H11F3OS (computed, gas phase, 298.15 K, ±0.02 eV)

| isomer | enthalpy above the lowest of these (eV) |
| --- | --- |
| FC(F)(F)O[C@H]1CCS[C@H]2C[C@H]2C1 | 0.400 |
| FC(F)(F)O[C@H]1CCS[C@@H]2CC[C@@H]21 | 0.269 |
| FC(F)(F)O[C@H]1CCC[C@@H]2CS[C@@H]21 | 0.000 |